# Computed reaction energies (gas phase, 298.15 K, ±0.7 kcal/mol)

reaction: reaction enthalpy (kcal/mol)
CP(C)c1ccccc1[N+](=O)[O-] + water (O) = dimethylphosphinobenzene (CP(C)c1ccccc1) + nitric acid (O[N+](=O)[O-]): 28.4
CP(CCl)c1ccccc1 + hydrogen chloride (Cl) = dimethylphosphinobenzene (CP(C)c1ccccc1) + chlorine (ClCl): 27.0
CP(C)c1ccccc1Cl + hydrogen chloride (Cl) = dimethylphosphinobenzene (CP(C)c1ccccc1) + chlorine (ClCl): 29.4
CP(C)c1ccc([N+](=O)[O-])cc1 + water (O) = dimethylphosphinobenzene (CP(C)c1ccccc1) + nitric acid (O[N+](=O)[O-]): 30.6